Enthalpies of isomers (computed, gas phase, 298.15 K)

**C6H7BF2N2O4 (±3 kJ/mol)**

isomer: enthalpy above the lowest of these (kJ/mol)
O/N=C\[C@@H](OB(O)c1cnco1)C(F)F: 243.8
O=C(CB(O)OC(F)F)Nc1cnco1: 0.0

**C9H10O3 (±2 kJ/mol)**

C#CCCOC(=O)OCC#CC: 148.3
O=C=C(CCO)Cc1ccco1: 0.0

**C5H10NOPS (±0.8 kJ/mol)**

CP(C)[C@@H]1C(=O)N[C@@H]1S: 1.2
CP(C)[C@@H]1C(=O)N[C@H]1S: 0.0

**C9H13F3O2S (±1 kJ/mol)**

C=C[C@H](C[C@H](C=C)OC(F)(F)F)[S@](C)=O: 4.7
C=C[C@@H](C[C@H](C=C)[S@](C)=O)OC(F)(F)F: 4.5
C=C[C@@H](C[C@H](C=C)[S@@](C)=O)OC(F)(F)F: 3.8
C=C[C@H](C[C@H](C=C)OC(F)(F)F)[S@@](C)=O: 0.0